# Calculated electron affinities of radicals (isolated molecules, 298.15 K, ±0.5 kcal/mol)

radical	anion	electron affinity (kcal/mol)
[CH2]S(=O)C1C2CCCC21	[CH2-]S(=O)C1C2CCCC21	41.1
CS(=O)[C]1C2CCCC12	CS(=O)[C-]1C2CCCC12	42.5